## Acidities, computed (isolated molecules, 298.15 K, machine-learned potential, ±0.5 kcal/mol)

### C=CC=C(Oc1ccccc1)C(=O)OC(C)=O

| ion formed | atom | deprotonation enthalpy (kcal/mol) |
| --- | --- | --- |
| C=CC=C(Oc1ccccc1)C(=O)OC([CH2-])=O | C | 353.5 |

### C=CC=C(S)C=O

| ion formed | atom | deprotonation enthalpy (kcal/mol) |
| --- | --- | --- |
| C=CC=C([S-])C=O | S | 333.4 |

### C=CC=C(SC)C(=O)C1CO1

| ion formed | atom | deprotonation enthalpy (kcal/mol) |
| --- | --- | --- |
| C=CC=C(SC)C(=O)[C-]1CO1 | C | 364.8 |

### C=CC=C(SC)C(=O)OC(C)=O

| ion formed | atom | deprotonation enthalpy (kcal/mol) |
| --- | --- | --- |
| C=CC=C(SC)C(=O)OC([CH2-])=O | C | 351.4 |